Calculated conformers (gas phase, atoms numbered as in the SMILES, hydrogens last, from a machine-learned potential, ±0.1 kcal/mol)

N#CC[C@](N)(C#N)Cc1ccc(F)cc1

| conformer | shape | ΔE (kcal/mol) |
| --- | --- | --- |
| 1 | C2-C3-C4-N5 58°; C3-C4-N5-H18 -63°; C3-C4-C8-C9 -176°; C4-C8-C9-C10 -85° | 0.00 |
| 2 | C2-C3-C4-N5 -63°; C3-C4-N5-H18 -67°; C3-C4-C8-C9 54°; C4-C8-C9-C10 -99° | 0.28 |
| 3 | C2-C3-C4-N5 -176°; C3-C4-N5-H18 176°; C3-C4-C8-C9 -175°; C4-C8-C9-C10 -84° | 0.37 |
| 4 | C2-C3-C4-N5 56°; C3-C4-N5-H18 178°; C3-C4-C8-C9 55°; C4-C8-C9-C10 -100° | 0.64 |
| 5 | C2-C3-C4-N5 -61°; C3-C4-N5-H18 63°; C3-C4-C8-C9 -176°; C4-C8-C9-C10 -85° | 1.04 |

N#CC[C@](N)(C#N)Cc1cccs1

| conformer | shape | ΔE (kcal/mol) |
| --- | --- | --- |
| 1 | C2-C3-C4-N5 58°; C3-C4-N5-H16 177°; C3-C4-C8-C9 -179°; C4-C8-C9-C10 -82° | 0.00 |
| 2 | C2-C3-C4-N5 56°; C3-C4-N5-H16 -62°; C3-C4-C8-C9 57°; C4-C8-C9-C10 77° | 0.20 |
| 3 | C2-C3-C4-N5 -62°; C3-C4-N5-H16 -66°; C3-C4-C8-C9 180°; C4-C8-C9-C10 -82° | 0.56 |
| 4 | C2-C3-C4-N5 -61°; C3-C4-N5-H16 -61°; C3-C4-C8-C9 48°; C4-C8-C9-C10 -100° | 0.73 |
| 5 | C2-C3-C4-N5 -177°; C3-C4-N5-H16 71°; C3-C4-C8-C9 -55°; C4-C8-C9-C10 98° | 1.05 |

N#CC[C@](N)(C#N)Oc1ccccc1

| conformer | shape | ΔE (kcal/mol) |
| --- | --- | --- |
| 1 | C2-C3-C4-N5 -56°; C3-C4-N5-H17 -177°; C3-C4-O8-C9 -170°; C4-O8-C9-C10 99° | 0.00 |
| 2 | C2-C3-C4-N5 -58°; C3-C4-N5-H17 -177°; C3-C4-O8-C9 52°; C4-O8-C9-C10 -102° | 0.60 |
| 3 | C2-C3-C4-N5 61°; C3-C4-N5-H17 -177°; C3-C4-O8-C9 -175°; C4-O8-C9-C10 -86° | 2.39 |
| 4 | C2-C3-C4-N5 -56°; C3-C4-N5-H17 -53°; C3-C4-O8-C9 -170°; C4-O8-C9-C10 -87° | 3.68 |
| 5 | C2-C3-C4-N5 -54°; C3-C4-N5-H17 54°; C3-C4-O8-C9 171°; C4-O8-C9-C10 5° | 3.68 |

N#CC[C@](N)(C#N)c1ccc(F)cc1

| conformer | shape | ΔE (kcal/mol) |
| --- | --- | --- |
| 1 | C2-C3-C4-N5 56°; C3-C4-N5-H17 -61°; C3-C4-C8-C9 -82° | 0.00 |
| 2 | C2-C3-C4-N5 -179°; C3-C4-N5-H17 -66°; C3-C4-C8-C9 -78° | 0.81 |
| 3 | C2-C3-C4-N5 -61°; C3-C4-N5-H17 178°; C3-C4-C8-C9 -90° | 2.00 |
| 4 | C2-C3-C4-N5 -61°; C3-C4-N5-H17 63°; C3-C4-C8-C9 -159° | 3.21 |
| 5 | C2-C3-C4-N5 52°; C3-C4-N5-H17 53°; C3-C4-C8-C9 -123° | 3.66 |

N#CC[C@](N)(F)C#N

| conformer | shape | ΔE (kcal/mol) |
| --- | --- | --- |
| 1 | C2-C3-C4-N5 54°; C3-C4-N5-H11 -58° | 0.00 |
| 2 | C2-C3-C4-N5 -61°; C3-C4-N5-H11 -58° | 1.87 |
| 3 | C2-C3-C4-N5 177°; C3-C4-N5-H11 -61° | 2.03 |
| 4 | C2-C3-C4-N5 -58°; C3-C4-N5-H11 171° | 3.05 |
| 5 | C2-C3-C4-N5 176°; C3-C4-N5-H11 175° | 4.89 |

N#CC[C@](N)(O)C#N

| conformer | shape | ΔE (kcal/mol) |
| --- | --- | --- |
| 1 | C2-C3-C4-N5 51°; C3-C4-N5-H11 77°; C3-C4-O6-H13 165° | 0.00 |
| 2 | C2-C3-C4-N5 174°; C3-C4-N5-H11 -67°; C3-C4-O6-H13 -61° | 0.24 |
| 3 | C2-C3-C4-N5 -55°; C3-C4-N5-H11 -47°; C3-C4-O6-H13 171° | 0.39 |
| 4 | C2-C3-C4-N5 64°; C3-C4-N5-H11 -58°; C3-C4-O6-H13 64° | 0.43 |
| 5 | C2-C3-C4-N5 173°; C3-C4-N5-H11 -173°; C3-C4-O6-H13 -67° | 1.91 |